Computed positions (nm), a relaxed molecule. Atoms in no particular order

atom x y z
C1 0.2346 -0.2150 -0.2500
H2 0.3340 -0.1874 -0.2823
H3 -0.0276 0.0884 -0.1262
H4 -0.1199 0.2354 0.4339
H5 0.0437 -0.0507 0.0665
C6 0.0427 -0.1749 -0.1080
H7 -0.0067 -0.4456 -0.3071
O8 -0.1716 0.1050 0.0217
H9 0.0328 0.2235 0.3445
H10 -0.1013 -0.1502 0.0489
C11 -0.0988 0.0254 -0.0732
O12 0.0206 0.2118 0.0744
H13 0.2205 -0.3831 -0.3829
C14 -0.0202 -0.2852 -0.1654
C15 0.1709 -0.3250 -0.3065
H16 -0.1194 -0.3131 -0.1321
H17 -0.0390 0.4093 0.1955
C18 -0.0465 0.2909 0.3758
O19 -0.1774 0.2576 0.1736
H20 0.2204 -0.0550 -0.1075
C21 -0.0976 0.1933 0.0888
C22 0.0433 -0.3600 -0.2639
H23 -0.0029 0.3677 0.4396
C24 0.1707 -0.1404 -0.1516
C25 -0.0279 -0.0906 -0.0054
C26 -0.1116 0.3556 0.2560
H27 -0.1743 -0.0107 -0.1425
H28 -0.1915 0.4231 0.2855

Bonds of each atom but hydrogen, with their lengths:
C1: H2 0.1081, C15 0.1391, C24 0.1390
C6: C14 0.1393, C24 0.1396, C25 0.1504
O8: C11 0.1437, C21 0.1333
C11: H3 0.1088, O8 0.1437, C25 0.1519, H27 0.1087
O12: C21 0.1205
C14: C6 0.1393, H16 0.1083, C22 0.1390
C15: C1 0.1391, H13 0.1080, C22 0.1390
C18: H4 0.1088, H9 0.1087, H23 0.1089, C26 0.1509
O19: C21 0.1330, C26 0.1440
C21: O8 0.1333, O12 0.1205, O19 0.1330
C22: H7 0.1081, C14 0.1390, C15 0.1390
C24: C1 0.1390, C6 0.1396, H20 0.1082
C25: H5 0.1090, C6 0.1504, H10 0.1090, C11 0.1519
C26: H17 0.1087, C18 0.1509, O19 0.1440, H28 0.1087

Double bond: O12=C21
Aromatic bonds: C1:C15, C1:C24, C6:C14, C6:C24, C14:C22, C15:C22

SMILES: CCOC(=O)OCCc1ccccc1

Atoms in the order of the SMILES: C18, C26, O19, C21, O12, O8, C11, C25, C6, C24, C1, C15, C22, C14